# Enthalpies of isomers, calculated (isolated molecules, 298.15 K)

## C5H7ClO2 (±0.8 kJ/mol)

isomer: relative enthalpy (kJ/mol)
C#C[C@@H](O)[C@H](O)CCl: 1.8
C#C[C@@H](O)[C@@H](O)CCl: 0.0

## C12H10ClN (±1 kJ/mol)

CC#C/C=C\C=N/c1ccc(Cl)cc1: 12.0
CC#C/C=C/C=N\c1ccc(Cl)cc1: 11.4
CC#C/C=C\C=N\c1ccc(Cl)cc1: 6.8
CC#C/C=C/C=N/c1ccc(Cl)cc1: 0.0

## C10H11ClO (±0.9 kJ/mol)

ClC/C=C\COc1ccccc1: 6.1
ClC/C=C/COc1ccccc1: 0.0

## C5H10N2O (±0.8 kJ/mol)

NCC/N=C\CC=O: 13.6
NCC/N=C/CC=O: 0.0

## C11H18N6 (±1.1 kJ/mol)

NN[C@@]12CCCN[C@H]1CCc1nnccc1N2: 8.8
NN[C@@]12CCCN[C@@H]1CCc1nnccc1N2: 0.0

## C12H18N4O3S (±1.3 kJ/mol)

N#C[C@@]12S[C@@H](CCC(N)=O)C[C@H]1CC[C@]2(CN)[N+](=O)[O-]: 31.2
N#C[C@@]12S[C@H](CCC(N)=O)C[C@@H]1CC[C@@]2(CN)[N+](=O)[O-]: 13.0
N#C[C@@]12S[C@@H](CCC(N)=O)C[C@@H]1CC[C@]2(CN)[N+](=O)[O-]: 1.2
N#C[C@@]12S[C@@H](CCC(N)=O)C[C@@H]1CC[C@@]2(CN)[N+](=O)[O-]: 0.0

## C3H9N3O (±1.4 kJ/mol)

NCC(CN)N=O: 306.8
CN(CCN)N=O: 287.4
ON[C@@H]1CNCN1: 265.6
NCC(CN)=NO: 234.8
CN(C)NC(N)=O: 94.5
CCNC(=O)NN: 83.8
NCNCC(N)=O: 41.3
NCNC(=O)CN: 31.1
CNC(=O)C(N)N: 23.2
CNC(=O)NCN: 11.5
NC(=O)CC(N)N: 0.0

## C10H20N2S (±2 kJ/mol)

NN[C@@H]1CCCC[C@H]2CSCC[C@H]21: 80.9
CN(C)[C@@]12CCCN[C@@H]1SCCC2: 61.3
C[C@@H]([C@@H]1CCCCS1)N1CCNC1: 45.5
CN(C)[C@@]12CCSC[C@@H]1[C@@H](N)CC2: 36.1
CCC[C@@]1(S)CNC[C@H]2CNC[C@H]21: 31.5
CS[C@@H]1C[C@@H]2CCCN[C@H]2CCN1: 19.3
CN1[C@@H]2SCC[C@@H]2N[C@H]1C(C)(C)C: 13.8
CS[C@@H]1CC[C@H]2CNCN[C@@]2(C)C1: 0.0